Relaxed molecules, calculated positions (Å). Atoms in the order of the SMILES, hydrogens last

COC(CN)(OC)c1ccc(C#N)cc1

Triple bond: C12#N13
Aromatic bonds: C8:C9, C8:C15, C9:C10, C10:C11, C11:C14, C14:C15

Angles: C1–O2–C3 115°, O2–C3–C4 112°, O2–C3–O6 112°, O2–C3–C8 106°, C4–C3–O6 105°, C4–C3–C8 111°, O6–C3–C8 112°, C3–C4–N5 115°, C3–O6–C7 115°, C3–C8–C9 122°, C3–C8–C15 118°, C9–C8–C15 119°, C8–C9–C10 120°, C9–C10–C11 120°, C10–C11–C12 120°, C10–C11–C14 120°, C12–C11–C14 120°, C11–C12–N13 180°, C11–C14–C15 120°, C8–C15–C14 121°

atom	x (Å)	y (Å)	z (Å)
C1	1.350	-2.242	-1.824
O2	0.369	-1.466	-1.152
C3	0.880	-0.415	-0.366
C4	1.718	0.568	-1.198
N5	1.037	1.147	-2.339
O6	1.761	-0.885	0.624
C7	1.202	-1.846	1.508
C8	-0.319	0.289	0.244
C9	-1.616	0.072	-0.212
C10	-2.683	0.763	0.351
C11	-2.452	1.680	1.375
C12	-3.552	2.394	1.958
N13	-4.439	2.971	2.430
C14	-1.153	1.904	1.837
C15	-0.097	1.211	1.268
H16	0.839	-3.133	-2.178
H17	1.770	-1.710	-2.678
H18	2.158	-2.528	-1.151
H19	2.612	0.042	-1.532
H20	2.055	1.364	-0.537
H21	0.282	1.746	-2.030
H22	0.612	0.420	-2.899
H23	0.365	-1.429	2.070
H24	0.859	-2.728	0.968
H25	1.996	-2.122	2.194
H26	-1.787	-0.645	-1.000
H27	-3.691	0.595	0.002
H28	-0.982	2.614	2.633
H29	0.910	1.369	1.630

CC[C@H]1CC[C@@H]1N(C)C

Angles: C1–C2–C3 112°, C2–C3–C4 118°, C2–C3–C6 120°, C4–C3–C6 88°, C3–C4–C5 89°, C4–C5–C6 88°, C3–C6–C5 89°, C3–C6–N7 118°, C5–C6–N7 117°, C6–N7–C8 110°, C6–N7–C9 111°, C8–N7–C9 110°

atom	x (Å)	y (Å)	z (Å)
C1	-2.746	-0.406	-1.677
C2	-1.430	0.265	-1.309
C3	-0.671	-0.516	-0.257
C4	-0.082	-1.887	-0.669
C5	1.162	-1.570	0.186
C6	0.758	-0.085	0.142
N7	0.922	0.669	1.365
C8	2.333	0.822	1.668
C9	0.288	1.970	1.257
H10	-3.280	0.151	-2.445
H11	-3.396	-0.483	-0.805
H12	-2.576	-1.415	-2.053
H13	-1.618	1.283	-0.960
H14	-0.800	0.356	-2.199
H15	-1.266	-0.624	0.655
H16	0.153	-1.899	-1.735
H17	-0.650	-2.781	-0.423
H18	2.137	-1.848	-0.207
H19	1.054	-1.948	1.202
H20	1.243	0.425	-0.711
H21	2.866	1.395	0.892
H22	2.799	-0.158	1.751
H23	2.450	1.341	2.619
H24	0.706	2.572	0.434
H25	-0.779	1.849	1.088
H26	0.426	2.520	2.187